Geometry and vibrations of COc1cnc(OC(F)(F)F)s1, C5H4F3NO2S (computed, gas phase, Å, at the energy minimum):

16
C5H4F3NO2S
F 0.06 2.67 -2.54
O 0.82 2.53 -0.45
H -1.32 -1.36 -0.41
C -0.13 -3.14 1.24
H 0.22 -3.96 1.85
H -0.12 -3.43 0.19
N -0.52 0.60 -0.64
C 0.46 -0.96 0.77
C 0.06 3.23 -1.34
S 1.50 0.42 0.96
F 0.60 4.43 -1.43
F -1.19 3.36 -0.93
H -1.15 -2.87 1.53
O 0.76 -2.06 1.47
C 0.48 1.24 -0.16
C -0.54 -0.69 -0.11

Harmonic vibrations (cm^-1): 22, 63, 97, 113, 167, 223, 239, 273, 360, 374, 423, 452, 525, 556, 586, 597, 627, 681, 726, 761, 795, 836, 917, 1048, 1179, 1184, 1218, 1236, 1254, 1261, 1275, 1294, 1330, 1474, 1502, 1515, 1598, 1601, 3032, 3104, 3176, 3256
Zero-point energy: 61.4 kcal/mol
Entropy at 298.15 K (vibrations below 60 cm^-1 counted as 60): 436.9 J/(mol K)
Rotational constants (GHz): 2.485, 0.403, 0.370